Vibrations of CC(=O)O/C=C\C1CCC1, C8H12O2 (calculated, gas phase, harmonic):

Vibrational wavenumbers, cm⁻¹: 29, 37, 73, 80, 123, 167, 237, 248, 351, 435, 534, 565, 600, 645, 672, 773, 787, 798, 911, 938, 948, 952, 959, 986, 1002, 1041, 1071, 1079, 1109, 1188, 1204, 1237, 1257, 1263, 1264, 1268, 1282, 1288, 1342, 1408, 1432, 1480, 1483, 1488, 1492, 1517, 1722, 1816, 3056, 3058, 3067, 3069, 3087, 3118, 3120, 3135, 3142, 3166, 3184, 3241
Zero-point energy: 5.085 eV
Entropy at 298.15 K (vibrations below 60 cm^-1 counted as 60): 432.2 J/(mol K)
Rotational constants (GHz): 3.549, 0.541, 0.508